Conformers, calculated (isolated molecules, atoms numbered as in the SMILES, hydrogens last, from a machine-learned potential, ±0.004 eV)

COC/C=C/C=C\C=C/c1ccc(F)cc1

conformer: shape | energy above the lowest (eV)
1: C1-O2-C3-C4 69°; O2-C3-C4-C5 -123°; C4-C5-C6-C7 179°; C6-C7-C8-C9 172°; C8-C9-C10-C11 144° | 0.000
2: C1-O2-C3-C4 -177°; O2-C3-C4-C5 -124°; C4-C5-C6-C7 -180°; C6-C7-C8-C9 -172°; C8-C9-C10-C11 39° | 0.015
3: C1-O2-C3-C4 -178°; O2-C3-C4-C5 -128°; C4-C5-C6-C7 177°; C6-C7-C8-C9 174°; C8-C9-C10-C11 142° | 0.015
4: C1-O2-C3-C4 81°; O2-C3-C4-C5 10°; C4-C5-C6-C7 -179°; C6-C7-C8-C9 -173°; C8-C9-C10-C11 -144° | 0.021
5: C1-O2-C3-C4 -69°; O2-C3-C4-C5 123°; C4-C5-C6-C7 176°; C6-C7-C8-C9 -52°; C8-C9-C10-C11 -33° | 0.057

COC/C=C/C=C\C=C\c1ccc(F)cc1

1: C1-O2-C3-C4 -180°; O2-C3-C4-C5 -1°; C4-C5-C6-C7 179°; C6-C7-C8-C9 -179°; C8-C9-C10-C11 -174° | 0.000
2: C1-O2-C3-C4 70°; O2-C3-C4-C5 -121°; C4-C5-C6-C7 -180°; C6-C7-C8-C9 179°; C8-C9-C10-C11 176° | 0.009
3: C1-O2-C3-C4 -177°; O2-C3-C4-C5 -125°; C4-C5-C6-C7 180°; C6-C7-C8-C9 180°; C8-C9-C10-C11 9° | 0.024
4: C1-O2-C3-C4 72°; O2-C3-C4-C5 115°; C4-C5-C6-C7 -179°; C6-C7-C8-C9 178°; C8-C9-C10-C11 -7° | 0.075
5: C1-O2-C3-C4 -176°; O2-C3-C4-C5 -122°; C4-C5-C6-C7 -43°; C6-C7-C8-C9 175°; C8-C9-C10-C11 4° | 0.128

C[C@H](c1noc(C=O)n1)c1ccn[nH]1

1: C1-C2-C3-N4 110°; O5-C6-C7-O8 -1°; C1-C2-C10-C11 -100° | 0.000
2: C1-C2-C3-N4 -1°; O5-C6-C7-O8 0°; C1-C2-C10-C11 -7° | 0.012
3: C1-C2-C3-N4 110°; O5-C6-C7-O8 180°; C1-C2-C10-C11 -99° | 0.034
4: C1-C2-C3-N4 -95°; O5-C6-C7-O8 1°; C1-C2-C10-C11 -84°; hydrogen bond N14-H···N4 2.20 Å | 0.044
5: C1-C2-C3-N4 -96°; O5-C6-C7-O8 180°; C1-C2-C10-C11 -84°; hydrogen bond N14-H···N4 2.19 Å | 0.101

C=CCN[C@]12CCC[C@H](OC(F)(F)F)[C@@H]1CC2

1: C1-C2-C3-N4 -121°; C2-C3-N4-C5 -171°; C3-N4-C5-C6 -59°; C8-C9-O10-C11 142°; C9-O10-C11-F12 55°; N4 on C5 axial; C17 on C5 equatorial; O10 on C9 axial; C16 on C15 equatorial; hydrogen bond N4-H···O10 2.16 Å | 0.000
2: C1-C2-C3-N4 4°; C2-C3-N4-C5 -168°; C3-N4-C5-C6 -60°; C8-C9-O10-C11 142°; C9-O10-C11-F12 -66°; N4 on C5 axial; C17 on C5 equatorial; O10 on C9 axial; C16 on C15 equatorial; hydrogen bond N4-H···O10 2.16 Å | 0.001
3: C1-C2-C3-N4 -121°; C2-C3-N4-C5 -170°; C3-N4-C5-C6 -58°; C8-C9-O10-C11 105°; C9-O10-C11-F12 -57°; N4 on C5 axial; C17 on C5 equatorial; O10 on C9 axial; C16 on C15 equatorial; hydrogen bond N4-H···O10 2.14 Å | 0.012
4: C1-C2-C3-N4 5°; C2-C3-N4-C5 -171°; C3-N4-C5-C6 -60°; C8-C9-O10-C11 104°; C9-O10-C11-F12 -177°; N4 on C5 axial; C17 on C5 equatorial; O10 on C9 axial; C16 on C15 equatorial; hydrogen bond N4-H···O10 2.15 Å | 0.014

CSc1ccc(Cl)o1

1: C1-S2-C3-C4 113° | 0.000
2: C1-S2-C3-C4 180° | 0.096

CC(=O)ONC(=O)NC=O

1: C1-C2-O4-N5 174°; C2-O4-N5-C6 -69°; O4-N5-C6-O7 -18°; N5-C6-N8-C9 -17°; C6-N8-C9-O10 6°; hydrogen bond N5-H···O10 1.94 Å | 0.000
2: C1-C2-O4-N5 -175°; C2-O4-N5-C6 86°; O4-N5-C6-O7 -15°; N5-C6-N8-C9 -12°; C6-N8-C9-O10 2°; hydrogen bond N5-H···O10 1.94 Å | 0.064
3: C1-C2-O4-N5 -179°; C2-O4-N5-C6 111°; O4-N5-C6-O7 -161°; N5-C6-N8-C9 176°; C6-N8-C9-O10 -180° | 0.064
4: C1-C2-O4-N5 -172°; C2-O4-N5-C6 78°; O4-N5-C6-O7 7°; N5-C6-N8-C9 177°; C6-N8-C9-O10 178° | 0.104